# Heats of reaction (computed, isolated molecules, 298.15 K, ±0.6 kcal/mol)

reaction	reaction enthalpy (kcal/mol)	Gibbs energy of reaction (kcal/mol)	log10 K
COC(=O)C1CC1OC + methane, C ⇌ COC1CC1C + methyl formate, COC=O	12.0	10.0	-7.3
COC(=O)C1CC1OC + hydrogen, [H][H] ⇌ COC(=O)CC(C)OC	-36.0	-28.2	20.7
COC(=O)C1CC1OC + hydrogen, [H][H] ⇌ COCCCC(=O)OC	-33.7	-25.9	19.0
COC(=O)C1CC1OC + chlorine, ClCl ⇌ COC(=O)C1C(Cl)C1OC + hydrogen chloride, Cl	-25.0	-24.4	17.9
COC(=O)C1CC1OC + chlorine, ClCl ⇌ COC(=O)C1CC1(Cl)OC + hydrogen chloride, Cl	-28.1	-27.4	20.1
COC(=O)C1CC1OC + water, O ⇌ methanol, CO + COC1CC1C(=O)O	4.9	3.6	-2.7
COC(=O)C1CC1S + chlorine, ClCl ⇌ COC(=O)C1(Cl)CC1S + hydrogen chloride, Cl	-23.2	-22.2	16.3
COC(=O)C1CC1S + chlorine, ClCl ⇌ COC(=O)C1C(S)C1Cl + hydrogen chloride, Cl	-25.3	-25.2	18.5
COC(=O)C1CC1S + hydrogen, [H][H] ⇌ COC(=O)CC(C)S	-35.7	-27.6	20.2
COC(=O)C1CC1S + hydrogen, [H][H] ⇌ COC(=O)C(C)CS	-35.0	-26.9	19.7
COC(=O)C1CC1S + methane, C ⇌ CC1CC1S + methyl formate, COC=O	11.0	9.0	-6.6
COC(=O)C1CC1S + water, O ⇌ methanol, CO + O=C(O)C1CC1S	5.0	3.8	-2.8
COC1CC1C(C)=O + chlorine, ClCl ⇌ COC1C(Cl)C1C(C)=O + hydrogen chloride, Cl	-25.5	-24.8	18.2
COC1CC1C(C)=O + chlorine, ClCl ⇌ CC(=O)C1CC1OCCl + hydrogen chloride, Cl	-31.9	-31.1	22.8
COC1CC1C(C)=O + hydrogen, [H][H] ⇌ COCCCC(C)=O	-33.2	-25.5	18.7
COC1CC1C(C)=O + hydrogen, [H][H] ⇌ COC1CC1C(C)O	-11.1	-1.3	0.9
COC1CC1C(C)=O + hydroxylamine, NO ⇌ COC1CC1C(C)=NO + water, O	-8.2	-6.8	5.0
COC1CC1C(C)=O + methylamine, CN ⇌ CN=C(C)C1CC1OC + water, O	2.0	2.7	-2.0
COC1CC1C(C)=O + water, O ⇌ COC1CC1C(C)(O)O	-3.3	9.7	-7.1
COC1CC1C(C)=O + hydrogen, [H][H] ⇌ COCC(C)C(C)=O	-33.5	-25.7	18.8
COC1CC1CN + hydrogen, [H][H] ⇌ COCCCCN	-34.7	-26.9	19.7
COC1CC1CN + hydrogen, [H][H] ⇌ COCC(C)CN	-36.4	-28.7	21.0
COC1CC1CN + chlorine, ClCl ⇌ NCC1CC1OCCl + hydrogen chloride, Cl	-31.9	-31.4	23.0
COC1CC1CN + chlorine, ClCl ⇌ COC1C(Cl)C1CN + hydrogen chloride, Cl	-28.1	-27.8	20.4
COC1CC1CN + methane, C ⇌ methylamine, CN + COC1CC1C	5.1	3.0	-2.2